**Calculated geometry and vibrations of CCO/C=C/CC(=O)O, C6H10O3 (gas phase, Å, at the energy minimum)**

Frequencies (harmonic, cm-1): 34, 60, 67, 118, 175, 231, 270, 315, 346, 354, 476, 522, 635, 662, 686, 799, 842, 873, 897, 945, 966, 1062, 1124, 1144, 1159, 1191, 1213, 1256, 1299, 1310, 1330, 1371, 1403, 1421, 1436, 1462, 1494, 1510, 1531, 1716, 1820, 3016, 3033, 3053, 3059, 3098, 3133, 3140, 3186, 3215, 3772
Zero-point energy: 99.0 kcal/mol
Entropy at 298.15 K (vibrations below 60 cm^-1 counted as 60): 417.9 J/(mol K)
Rotational constants (GHz): 4.982, 0.579, 0.538

19
CCO/C=C/CC(=O)O
H -0.243 0.288 -1.045
O -2.731 -0.911 -1.244
H 3.483 -1.713 0.693
C 0.199 0.360 1.020
C 2.066 -0.376 -0.206
H 2.046 0.505 -0.854
H 1.470 -1.161 -0.681
C -2.004 0.962 0.104
H -4.825 -0.334 -0.594
C -2.992 0.001 -0.507
C -0.589 0.509 -0.047
C 3.478 -0.838 0.047
O -4.257 0.305 -0.145
H 4.058 -0.051 0.523
O 1.487 -0.047 1.050
H 3.956 -1.099 -0.896
H -2.176 1.923 -0.390
H -2.270 1.109 1.151
H -0.158 0.568 2.021